## Dissociation curves of S and Oc1ccccn1, S···H (calculated, gas phase, molecules kept rigid in the shapes that they have in contact, zero with the same shapes far apart, ±0.004 eV)

| distance (Å) | interaction energy (eV) |
| --- | --- |
| 2.06 | -0.114 |
| 2.26 | -0.212 |
| 2.46 | -0.235 |
| 2.66 | -0.222 |
| 2.86 | -0.195 |
| 3.16 | -0.149 |
| 3.46 | -0.110 |
| 3.96 | -0.063 |
| 4.46 | -0.037 |
| 5.46 | -0.013 |
| 6.46 | -0.005 |
| 8.46 | -0.001 |